Calculated proton affinities (gas phase, 298.15 K, ±2 kJ/mol)

COc1ccc2cc(C(C)=O)oc2c1

{"ion_formed": "COc1ccc2cc(C(C)=[OH+])oc2c1", "atom": "O", "proton_affinity_kj_per_mol": 910}
{"ion_formed": "C[OH+]c1ccc2cc(C(C)=O)oc2c1", "atom": "O", "proton_affinity_kj_per_mol": 774}

CC(C)C1CCN([N+](=O)[O-])CC1

{"ion_formed": "CC(C)C1CC[NH+]([N+](=O)[O-])CC1", "atom": "N", "proton_affinity_kj_per_mol": 845}

CS(=O)(=O)c1ccnc(Br)c1

{"ion_formed": "CS(=O)(=O)c1cc[nH+]c(Br)c1", "atom": "N", "proton_affinity_kj_per_mol": 876}
{"ion_formed": "CS(=O)(=[OH+])c1ccnc(Br)c1", "atom": "O", "proton_affinity_kj_per_mol": 786}

CCc1ccccc1OC(C)=O

{"ion_formed": "CCc1ccccc1OC(C)=[OH+]", "atom": "O", "proton_affinity_kj_per_mol": 846}
{"ion_formed": "CCc1ccccc1[OH+]C(C)=O", "atom": "O", "proton_affinity_kj_per_mol": 769}

CC1CCCc2ncncc21

{"ion_formed": "CC1CCCc2nc[nH+]cc21", "atom": "N", "proton_affinity_kj_per_mol": 933}
{"ion_formed": "CC1CCCc2[nH+]cncc21", "atom": "N", "proton_affinity_kj_per_mol": 932}

O=C(O)C1CC(CO)CO1

{"ion_formed": "O=C(O)C1CC(CO)C[OH+]1", "atom": "O", "proton_affinity_kj_per_mol": 855}
{"ion_formed": "OCC1COC(C(O)=[OH+])C1", "atom": "O", "proton_affinity_kj_per_mol": 846}

Cc1ccc(CC(N)C#N)cc1

{"ion_formed": "Cc1ccc(CC([NH3+])C#N)cc1", "atom": "N", "proton_affinity_kj_per_mol": 877}
{"ion_formed": "Cc1ccc(CC(N)C#[NH+])cc1", "atom": "N", "proton_affinity_kj_per_mol": 813}

C=CCC=Cc1cccc(N)c1

{"ion_formed": "C=CCC=Cc1cccc([NH3+])c1", "atom": "N", "proton_affinity_kj_per_mol": 889}